**Reaction energies, computed (isolated molecules, 298.15 K, from a machine-learned potential, ±0.03 eV)**

reaction: heat of reaction (eV)
CCOC(=O)C(N)C(C)(C)C + chlorine, ClCl → CCOC(=O)C(N)(Cl)C(C)(C)C + hydrogen chloride, Cl: -1.314
CCOC(=O)C(N)C(C)(C)C + methane, C → neopentane, CC(C)(C)C + CCOC(=O)CN: 0.152
CCOC(=O)C(N)C(C)(C)C + chlorine, ClCl → CC(Cl)OC(=O)C(N)C(C)(C)C + hydrogen chloride, Cl: -1.285
CCOC(=O)C(N)C(C)(C)C + water, O → CC(C)(C)C(N)C(=O)O + ethanol, CCO: 0.225
N#Cc1cccc(C(=O)c2ncc3cncnc3n2)c1 + methane, C → Cc1ncc2cncnc2n1 + N#Cc1cccc(C=O)c1: 0.017
N#Cc1cccc(C(=O)c2ncc3cncnc3n2)c1 + hydrogen cyanide, C#N → N#Cc1cccc(C(O)(C#N)c2ncc3cncnc3n2)c1: -0.582
N#Cc1cccc(C(=O)c2ncc3cncnc3n2)c1 + water, O → NC(=O)c1cccc(C(=O)c2ncc3cncnc3n2)c1: -0.805
N#Cc1cccc(C(=O)c2ncc3cncnc3n2)c1 + nitric acid, O[N+](=O)[O-] → N#Cc1cc(C(=O)c2ncc3cncnc3n2)cc([N+](=O)[O-])c1 + water, O: -1.168
N#Cc1cccc(C(=O)c2ncc3cncnc3n2)c1 + chlorine, ClCl → N#Cc1cccc(C(=O)c2ncc3cncnc3n2)c1Cl + hydrogen chloride, Cl: -1.091
N#Cc1cccc(C(=O)c2ncc3cncnc3n2)c1 + water, O → N#Cc1cccc(C(O)(O)c2ncc3cncnc3n2)c1: -0.406
N#Cc1cccc(C(=O)c2ncc3cncnc3n2)c1 + hydrogen, [H][H] → N#Cc1cccc(C(O)c2ncc3cncnc3n2)c1: -0.950
N#Cc1cccc(C(=O)c2ncc3cncnc3n2)c1 + chlorine, ClCl → N#Cc1cc(Cl)cc(C(=O)c2ncc3cncnc3n2)c1 + hydrogen chloride, Cl: -1.196
CCc1c[nH]c(C2CC2)n1 + hydrogen, [H][H] → CCCc1nc(CC)c[nH]1: -1.532
CCc1c[nH]c(C2CC2)n1 + hydrogen, [H][H] → CCc1c[nH]c(C(C)C)n1: -1.576
CCc1c[nH]c(C2CC2)n1 + chlorine, ClCl → CCc1c[nH]c(C2(Cl)CC2)n1 + hydrogen chloride, Cl: -1.280
CCc1c[nH]c(C2CC2)n1 + chlorine, ClCl → ClCCc1c[nH]c(C2CC2)n1 + hydrogen chloride, Cl: -1.279
CCc1c[nH]c(C2CC2)n1 + methane, C → ethane, CC + Cc1c[nH]c(C2CC2)n1: 0.113
CCc1c[nH]c(C2CC2)n1 + nitric acid, O[N+](=O)[O-] → CCc1nc(C2CC2)[nH]c1[N+](=O)[O-] + water, O: -1.358
CCc1c[nH]c(C2CC2)n1 + chlorine, ClCl → CCc1nc(C2CC2)[nH]c1Cl + hydrogen chloride, Cl: -1.166
COc1ccnc(CN)n1 + chlorine, ClCl → COc1nc(CN)ncc1Cl + hydrogen chloride, Cl: -1.136
COc1ccnc(CN)n1 + chlorine, ClCl → COc1ccnc(C(N)Cl)n1 + hydrogen chloride, Cl: -1.473
COc1ccnc(CN)n1 + chlorine, ClCl → COc1cc(Cl)nc(CN)n1 + hydrogen chloride, Cl: -1.333
COc1ccnc(CN)n1 + nitric acid, O[N+](=O)[O-] → COc1nc(CN)ncc1[N+](=O)[O-] + water, O: -0.964
COc1ccnc(CN)n1 + chlorine, ClCl → NCc1nccc(OCCl)n1 + hydrogen chloride, Cl: -1.244
COc1ccnc(CN)n1 + nitric acid, O[N+](=O)[O-] → COc1cc([N+](=O)[O-])nc(CN)n1 + water, O: -1.186
COc1ccnc(CN)n1 + methane, C → methylamine, CN + COc1ccnc(C)n1: 0.195
CC(=O)N1CC(S)CC1=O + methane, C → ethane, CC + O=CN1CC(S)CC1=O: 0.380
CC(=O)N1CC(S)CC1=O + chlorine, ClCl → CC(=O)N1C(=O)CC(S)C1Cl + hydrogen chloride, Cl: -1.337
CC(=O)N1CC(S)CC1=O + chlorine, ClCl → CC(=O)N1CC(S)C(Cl)C1=O + hydrogen chloride, Cl: -1.138
N#Cc1ccc2cccc(C#N)c2c1 + water, O → N#Cc1ccc2cccc(C(N)=O)c2c1: -0.713
N#Cc1ccc2cccc(C#N)c2c1 + chlorine, ClCl → N#Cc1cc(Cl)c2cccc(C#N)c2c1 + hydrogen chloride, Cl: -1.196
N#Cc1ccc2cccc(C#N)c2c1 + methane, C → hydrogen cyanide, C#N + Cc1cccc2ccc(C#N)cc12: 0.323
N#Cc1ccc2cccc(C#N)c2c1 + methane, C → hydrogen cyanide, C#N + Cc1ccc2cccc(C#N)c2c1: 0.283
N#Cc1ccc2cccc(C#N)c2c1 + water, O → N#Cc1cccc2ccc(C(N)=O)cc12: -0.834
N#Cc1ccc2cccc(C#N)c2c1 + nitric acid, O[N+](=O)[O-] → N#Cc1ccc2ccc([N+](=O)[O-])c(C#N)c2c1 + water, O: -0.965
N#Cc1ccc2cccc(C#N)c2c1 + chlorine, ClCl → N#Cc1ccc2cc(Cl)cc(C#N)c2c1 + hydrogen chloride, Cl: -1.203
N#Cc1ccc2cccc(C#N)c2c1 + nitric acid, O[N+](=O)[O-] → N#Cc1ccc2cc([N+](=O)[O-])cc(C#N)c2c1 + water, O: -1.169
FC(F)(F)c1ccc(C(=CBr)C2CC2)cc1 + methane, C → methylcyclopropane, CC1CC1 + FC(F)(F)c1ccc(C=CBr)cc1: 0.233
FC(F)(F)c1ccc(C(=CBr)C2CC2)cc1 + hydrogen, [H][H] → CCCC(=CBr)c1ccc(C(F)(F)F)cc1: -1.566
FC(F)(F)c1ccc(C(=CBr)C2CC2)cc1 + hydrogen, [H][H] → FC(F)(F)c1ccc(C(CBr)C2CC2)cc1: -1.235
FC(F)(F)c1ccc(C(=CBr)C2CC2)cc1 + nitric acid, O[N+](=O)[O-] → O=[N+]([O-])c1cc(C(=CBr)C2CC2)ccc1C(F)(F)F + water, O: -0.952
FC(F)(F)c1ccc(C(=CBr)C2CC2)cc1 + hydrogen, [H][H] → CC(C)C(=CBr)c1ccc(C(F)(F)F)cc1: -1.588
FC(F)(F)c1ccc(C(=CBr)C2CC2)cc1 + hydrogen chloride, Cl → FC(F)(F)c1ccc(C(C(Cl)Br)C2CC2)cc1: -0.447
FC(F)(F)c1ccc(C(=CBr)C2CC2)cc1 + chlorine, ClCl → FC(F)(F)c1ccc(C(=CBr)C2CC2)c(Cl)c1 + hydrogen chloride, Cl: -1.231
FC(F)(F)c1ccc(C(=CBr)C2CC2)cc1 + hydrogen bromide, Br → FC(F)(F)c1ccc(C(C(Br)Br)C2CC2)cc1: -0.517
OB(O)c1ccnc2cccnc12 + nitric acid, O[N+](=O)[O-] → O=[N+]([O-])c1ccc2nccc(B(O)O)c2n1 + water, O: -1.220
OB(O)c1ccnc2cccnc12 + chlorine, ClCl → OB(O)c1ccnc2ccc(Cl)nc12 + hydrogen chloride, Cl: -1.328
OB(O)c1ccnc2cccnc12 + nitric acid, O[N+](=O)[O-] → O=[N+]([O-])c1cnc2cccnc2c1B(O)O + water, O: -0.965
OB(O)c1ccnc2cccnc12 + chlorine, ClCl → OB(O)c1c(Cl)cnc2cccnc12 + hydrogen chloride, Cl: -1.054